# Computed reaction enthalpies from bond strengths (isolated molecules, 298.15 K, bond dissociation enthalpies in kcal/mol, ±0.5 kcal/mol)

CC(=O)CCC(=NO)C1CO1 + hydrogen, [H][H] → 2-butanone, CCC(C)=O + ON=CC1CO1; broken C-C in CC(=O)CCC(=NO)C1CO1 100.4, H-H in hydrogen, [H][H] 104.1; formed C-H in 2-butanone, CCC(C)=O 101.7, C-H in ON=CC1CO1 107.2; ΔH 204.5 - 208.9 = -4.4 kcal/mol

C=CCNC(=O)CC(C)C + chloromethane, CCl → C=CCNC + CC(C)CC(=O)Cl; broken N-C in C=CCNC(=O)CC(C)C 97.0, C-Cl in chloromethane, CCl 83.6; formed N-C in C=CCNC 81.9, C-Cl in CC(C)CC(=O)Cl 84.7; ΔH 180.6 - 166.6 = 14.0 kcal/mol